Computed electron affinities of radicals (isolated molecules, 298.15 K, machine-learned potential, ±1.9 kJ/mol):

radical,anion,electron affinity (kJ/mol)
[NH]c1cccnc1S,[NH-]c1cccnc1S,195.5
Nc1cccnc1[S],Nc1cccnc1[S-],240.9
[C]#CC1CN(N(C)C)CCO1,[C-]#CC1CN(N(C)C)CCO1,305.4